**Vibrations, computed (isolated molecules, harmonic)**

CN(CBr)C(=O)CC(F)(F)F, C5H7BrF3NO:

Vibrational wavenumbers, cm⁻¹: 34, 49, 61, 83, 89, 121, 167, 270, 322, 329, 377, 448, 472, 529, 544, 582, 597, 643, 732, 819, 868, 909, 956, 1010, 1083, 1146, 1160, 1186, 1235, 1269, 1285, 1318, 1335, 1381, 1434, 1456, 1485, 1501, 1522, 1527, 1752, 3046, 3101, 3123, 3146, 3163, 3188, 3236
Zero-point energy: 335.5 kJ/mol
Entropy at 298.15 K (vibrations below 60 cm^-1 counted as 60): 464.6 J/(mol K)
Rotational constants (GHz): 1.218, 0.434, 0.367

CN(CBr)C(=O)CC=O, C5H8BrNO2:

Vibrational wavenumbers, cm⁻¹: 57, 64, 75, 91, 99, 139, 221, 311, 352, 414, 463, 502, 585, 614, 711, 747, 902, 918, 973, 1038, 1071, 1127, 1153, 1176, 1258, 1281, 1288, 1334, 1416, 1431, 1454, 1484, 1502, 1524, 1527, 1740, 1778, 2964, 3045, 3084, 3120, 3134, 3152, 3186, 3216
Zero-point energy: 345.2 kJ/mol
Entropy at 298.15 K (vibrations below 60 cm^-1 counted as 60): 436.0 J/(mol K)
Rotational constants (GHz): 1.461, 0.731, 0.573

CN(CBr)C(=O)CCO, C5H10BrNO2:

Vibrational wavenumbers, cm⁻¹: 48, 56, 79, 89, 141, 177, 232, 301, 330, 399, 440, 505, 554, 578, 588, 644, 777, 898, 914, 960, 1004, 1076, 1108, 1118, 1153, 1189, 1227, 1263, 1274, 1338, 1370, 1404, 1433, 1439, 1456, 1463, 1501, 1508, 1512, 1527, 1730, 3036, 3037, 3046, 3088, 3110, 3121, 3135, 3187, 3219, 3792
Zero-point energy: 410.2 kJ/mol
Entropy at 298.15 K (vibrations below 60 cm^-1 counted as 60): 436.4 J/(mol K)
Rotational constants (GHz): 1.993, 0.550, 0.465

CN(CBr)C(=O)CO, C4H8BrNO2:

Vibrational wavenumbers, cm⁻¹: 58, 75, 105, 132, 158, 248, 317, 379, 399, 447, 490, 578, 599, 639, 828, 910, 991, 1041, 1116, 1147, 1159, 1218, 1268, 1288, 1316, 1334, 1422, 1448, 1491, 1503, 1504, 1518, 1531, 1743, 3011, 3045, 3047, 3118, 3132, 3186, 3214, 3702
Zero-point energy: 334.1 kJ/mol
Entropy at 298.15 K (vibrations below 60 cm^-1 counted as 60): 408.9 J/(mol K)
Rotational constants (GHz): 2.189, 0.769, 0.625